**Calculated enthalpies of isomers of C6H12BNO3S (gas phase, 298.15 K, ±0.01 eV)**

| isomer | enthalpy above the lowest of these (eV) |
| --- | --- |
| CC(=O)N[C@H]1CC[C@@H](B(O)O)S1 | 0.032 |
| CC(=O)N[C@H]1CC[C@H](B(O)O)S1 | 0.000 |